Calculated positions (Å), a relaxed molecule. Atoms in the order of the SMILES, hydrogens last

21
C9H10OS
C 2.235 2.803 -0.440
S 1.731 2.466 1.250
C 0.678 1.071 1.061
C 0.143 0.528 2.238
C -0.690 -0.575 2.183
C -1.006 -1.160 0.959
C -0.483 -0.623 -0.212
C -0.786 -1.203 -1.558
C -1.660 -2.430 -1.632
O -0.335 -0.695 -2.565
C 0.358 0.493 -0.159
H 2.752 1.950 -0.872
H 2.921 3.643 -0.378
H 1.384 3.082 -1.058
H 0.390 0.975 3.192
H -1.094 -0.986 3.099
H -1.655 -2.022 0.929
H -1.770 -2.717 -2.672
H -2.639 -2.228 -1.200
H -1.214 -3.249 -1.069
H 0.739 0.875 -1.095

Bonds of each atom but hydrogen, with their lengths:
C1: S2 1.795, H12 1.087, H13 1.086, H14 1.088
S2: C1 1.795, C3 1.758
C3: S2 1.758, C4 1.402, C11 1.387
C4: C3 1.402, C5 1.383, H15 1.082
C5: C4 1.383, C6 1.393, H16 1.082
C6: C5 1.393, C7 1.390, H17 1.079
C7: C6 1.390, C8 1.497, C11 1.398
C8: C7 1.497, C9 1.508, O10 1.215
C9: C8 1.508, H18 1.084, H19 1.089, H20 1.089
O10: C8 1.215
C11: C3 1.387, C7 1.398, H21 1.080

Double bond: C8=O10
Aromatic bonds: C3:C4, C3:C11, C4:C5, C5:C6, C6:C7, C7:C11

SMILES: CSc1cccc(C(C)=O)c1